Conformers, calculated (isolated molecules, atoms numbered as in the SMILES, hydrogens last, machine-learned potential, ±0.1 kcal/mol):

N/C=C\[C@@H]1C[C@@H]1Cl

conformer,shape,relative energy (kcal/mol)
1,H8-N1-C2-C3 -25°; C2-C3-C4-C5 146°,0.00
2,H8-N1-C2-C3 22°; C2-C3-C4-C5 -71°,0.15
3,H8-N1-C2-C3 16°; C2-C3-C4-C5 169°,1.15
4,H8-N1-C2-C3 168°; C2-C3-C4-C5 16°,2.54
5,H8-N1-C2-C3 -7°; C2-C3-C4-C5 17°,4.80

N/C=C\[C@@H]1C[C@H]1Cl

conformer,shape,relative energy (kcal/mol)
1,H8-N1-C2-C3 -18°; C2-C3-C4-C5 137°,0.00
2,H8-N1-C2-C3 18°; C2-C3-C4-C5 -61°,0.71
3,H8-N1-C2-C3 -157°; C2-C3-C4-C5 39°,3.94